# Conformers (computed, gas phase, atoms numbered as in the SMILES, hydrogens last, ±0.1 kcal/mol)

## Fc1ccc(/C=C/C=C/S)cc1

conformer: shape | relative energy (kcal/mol)
1: C4-C5-C6-C7 -174°; C6-C7-C8-C9 -180°; C8-C9-S10-H19 -2° | 0.00
2: C4-C5-C6-C7 176°; C6-C7-C8-C9 -180°; C8-C9-S10-H19 157° | 0.24
3: C4-C5-C6-C7 15°; C6-C7-C8-C9 31°; C8-C9-S10-H19 5° | 3.12

## Fc1ccc(/C=C\C=C\S)cc1

1: C4-C5-C6-C7 141°; C6-C7-C8-C9 176°; C8-C9-S10-H19 0° | 0.00
2: C4-C5-C6-C7 40°; C6-C7-C8-C9 -175°; C8-C9-S10-H19 172° | 0.34
3: C4-C5-C6-C7 140°; C6-C7-C8-C9 -37°; C8-C9-S10-H19 0° | 3.82
4: C4-C5-C6-C7 142°; C6-C7-C8-C9 -39°; C8-C9-S10-H19 161° | 3.85

## Fc1ccc(/C=C/C=C/c2ccc(F)cc2)cc1

1: C4-C5-C6-C7 -3°; C6-C7-C8-C9 -180°; C8-C9-C10-C11 1° | 0.00
2: C4-C5-C6-C7 -163°; C6-C7-C8-C9 29°; C8-C9-C10-C11 -166° | 3.33

## Fc1ccc(/C=C\C=C\c2ccc(F)cc2)cc1

1: C4-C5-C6-C7 -143°; C6-C7-C8-C9 -175°; C8-C9-C10-C11 176° | 0.00
2: C4-C5-C6-C7 39°; C6-C7-C8-C9 -174°; C8-C9-C10-C11 10° | 0.00
3: C4-C5-C6-C7 41°; C6-C7-C8-C9 38°; C8-C9-C10-C11 -14° | 4.14
4: C4-C5-C6-C7 50°; C6-C7-C8-C9 32°; C8-C9-C10-C11 160° | 4.32